Geometry (calculated, isolated molecules, Å, at the energy minimum)

26
C12H11NOS
C 0.973 -0.561 0.009
H 3.063 -0.961 -0.254
S 1.352 -2.180 -2.199
C 2.290 -0.698 0.456
H 0.787 -2.385 -4.559
C 0.666 -0.806 -1.407
C -0.105 -0.620 -3.593
C 0.634 -1.764 -3.693
H -3.201 1.573 2.216
C -0.090 -0.069 -2.284
H -0.637 -0.182 -4.423
H -1.692 -0.519 -0.329
C -0.000 -0.221 0.967
H -1.517 1.777 2.660
H 3.613 -0.573 2.150
H 1.762 0.063 3.695
C -2.258 2.020 1.898
H -2.032 -0.573 1.421
H -2.375 3.093 1.787
N 0.304 -0.004 2.254
H -0.602 0.838 -1.996
O -1.793 2.032 -0.440
C -1.845 1.402 0.594
C 2.600 -0.479 1.787
C -1.464 -0.075 0.636
C 1.570 -0.125 2.647

Structure: CC(=O)Cc1ncccc1-c1cccs1

29
C12H15NO
H -0.299 -1.140 -1.150
C 1.487 -1.943 -0.237
C -1.109 0.834 2.741
H -1.641 0.765 3.679
H -1.577 3.011 -2.702
N 0.028 2.199 1.141
C -0.211 -0.172 0.745
C -0.708 2.998 -2.052
C 0.050 -1.356 -0.139
C 0.840 -3.333 -0.404
H -0.370 -2.910 1.347
H 0.045 3.690 -2.432
C -0.896 -0.288 1.950
C 0.230 1.115 0.387
H 1.329 -4.182 0.068
H -1.401 -3.096 -0.088
H -0.962 3.327 -1.045
H 1.556 2.247 -0.808
H -0.766 2.954 2.880
H 1.531 0.515 -1.231
H -1.271 -1.251 2.267
C -0.113 1.619 -2.011
H 0.664 -3.557 -1.454
O -0.446 0.741 -2.777
C 0.928 1.366 -0.929
C -0.428 -2.767 0.268
C -0.626 2.053 2.297
H 2.000 -1.857 0.721
H 2.136 -1.583 -1.031

Structure: CC(=O)Cc1ncccc1C1CCC1

24
C9H11NO2S
C 1.826 0.568 -1.875
C -0.029 -0.879 -2.246
C -0.518 1.342 0.813
S -2.265 -0.901 -0.693
C 0.203 0.841 2.060
H -1.097 -2.819 0.061
O -0.219 -0.115 2.673
H -0.378 2.417 0.711
H -1.302 -1.608 1.381
C 0.059 0.680 -0.414
H 1.717 -0.823 -3.508
C -1.773 -2.112 0.538
C -0.607 -0.333 -1.108
N 1.264 1.120 -0.798
O -2.735 -1.671 -1.869
H 2.798 0.956 -2.149
C 1.223 -0.428 -2.633
H 2.099 1.678 1.588
H 1.952 1.050 3.265
H -1.577 1.117 0.917
H -0.582 -1.625 -2.803
H -2.688 -2.610 0.850
H 1.180 2.581 2.780
C 1.450 1.574 2.457

Structure: CC(=O)Cc1ncccc1[S@](C)=O

27
C12H11N3O
C -0.147 -0.673 -1.031
H -1.842 -3.987 1.731
H 0.150 2.481 -2.228
C 0.022 1.412 -2.221
H 0.008 4.043 2.086
C 0.365 2.695 0.488
N 0.076 1.377 0.235
C -0.131 0.684 -3.391
H -1.893 -2.610 -0.338
H 1.442 3.043 2.284
C -0.137 -1.498 0.203
C 0.004 0.727 -1.005
H -0.115 1.183 -4.348
C -1.120 -2.465 0.402
N -0.143 -3.124 2.499
C 0.809 -2.213 2.291
C -0.323 -0.687 -3.318
H -0.094 0.798 1.039
C -1.082 -3.237 1.555
H -0.156 2.341 2.575
C 0.856 -1.383 1.176
C 0.403 3.040 1.957
H 1.577 -2.145 3.050
H -0.470 -1.279 -4.211
O 0.601 3.516 -0.375
N -0.335 -1.354 -2.165
H 1.673 -0.684 1.058

Structure: CC(=O)Nc1cccnc1-c1ccncc1

19
C8H7N3O
O -1.655 -1.141 -1.544
N 2.619 -0.767 2.116
C -0.612 2.706 -0.210
H -1.043 -3.534 0.081
H -1.504 1.001 -1.189
C -0.782 -1.648 -0.873
C 0.369 3.125 0.684
H 0.495 4.171 0.925
C -0.757 1.360 -0.503
H -1.262 3.433 -0.675
H -0.994 -3.594 -1.685
H 0.768 -1.454 0.437
N 1.199 2.280 1.287
C 1.060 0.984 1.004
C 1.959 0.068 1.658
N 0.080 -0.924 -0.076
C 0.104 0.453 0.121
H 0.507 -3.383 -0.751
C -0.552 -3.136 -0.806

Structure: CC(=O)Nc1cccnc1C#N

20
C7H8N2O3
H -2.547 -1.717 3.006
O -2.512 -1.042 0.533
C -0.667 -0.162 -1.481
O 2.005 0.727 0.747
H -1.669 -0.555 -1.449
H -0.568 0.029 -3.625
N -0.426 -0.250 0.990
C -1.851 -0.904 2.830
H -2.290 0.015 3.218
C -0.043 0.166 -2.692
C -1.652 -0.758 1.342
O 3.322 1.261 0.514
H 1.754 0.926 -3.600
H -0.920 -1.093 3.359
H 0.225 -0.051 1.730
H 3.312 1.321 -0.469
C 1.335 0.544 -0.422
C 1.238 0.663 -2.688
N 1.926 0.852 -1.543
C 0.029 0.025 -0.301

Structure: CC(=O)Nc1cccnc1OO